Bond dissociation enthalpies (computed, isolated molecules, 298.15 K, machine-learned potential, ±0.5 kcal/mol)

**CN(C)C1C=CC2=CC=CC21**

| bond | radicals formed | bond dissociation enthalpy (kcal/mol) |
| --- | --- | --- |
| C-H | CN(C)C1C=CC2=[C]C=CC21 + [H] | 115.4 |
| C-H | CN(C)C1C=CC2=CC=[C]C21 + [H] | 115.2 |
| C-H | CN(C)C1C=CC2=C[C]=CC21 + [H] | 114.5 |
| C-H | CN(C)C1C=[C]C2=CC=CC21 + [H] | 114.4 |
| C-H | CN(C)C1[C]=CC2=CC=CC21 + [H] | 114.3 |
| C-H | [CH2]N(C)C1C=CC2=CC=CC21 + [H] | 93.3 |
| C-N | [CH3] + C[N]C1C=CC2=CC=CC21 | 78.8 |
| C-H | CN(C)[C]1C=CC2=CC=CC12 + [H] | 74.5 |
| C-H | CN(C)C1C=CC2=CC=C[C]21 + [H] | 74.4 |
| C-N | C[N]C + [CH]1C=CC2=CC=CC12 | 61.1 |

**C=CCOC=CC(N)=O**

| bond | radicals formed | bond dissociation enthalpy (kcal/mol) |
| --- | --- | --- |
| C-H | [CH]=CCOC=CC(N)=O + [H] | 112.2 |
| C-H | C=CCOC=[C]C(N)=O + [H] | 111.8 |
| N-H | C=CCOC=CC([NH])=O + [H] | 110.8 |
| C-H | C=CCO[C]=CC(N)=O + [H] | 109.5 |
| C-H | C=[C]COC=CC(N)=O + [H] | 109.2 |
| C-O | C=CC[O] + [CH]=CC(N)=O | 102.7 |
| C-C | [CH]=COCC=C + N[C]=O | 102.1 |
| C-C | [CH]=C + [CH2]OC=CC(N)=O | 99.2 |
| C-N | C=CCOC=C[C]=O + [NH2] | 96.3 |
| C-H | C=C[CH]OC=CC(N)=O + [H] | 83.4 |
| C-O | [CH2]C=C + NC(=O)C=C[O] | 49.3 |

**COC(=O)c1nnsn1**

| bond | radicals formed | bond dissociation enthalpy (kcal/mol) |
| --- | --- | --- |
| C-C | CO[C]=O + [c]1nnsn1 | 104.6 |
| C-O | C[O] + O=[C]c1nnsn1 | 101.0 |
| C-H | [CH2]OC(=O)c1nnsn1 + [H] | 99.7 |
| C-O | [CH3] + [O]C(=O)c1nnsn1 | 89.5 |

**O=C(OCF)c1cccc(F)c1**

| bond | radicals formed | bond dissociation enthalpy (kcal/mol) |
| --- | --- | --- |
| C-F | O=C(OCF)c1c[c]ccc1 + [F] | 126.3 |
| C-H | O=C(OCF)c1[c]c(F)ccc1 + [H] | 116.4 |
| C-H | O=C(OCF)c1cc[c]c(F)c1 + [H] | 115.4 |
| C-H | O=C(OCF)c1[c]ccc(F)c1 + [H] | 114.8 |
| C-F | [CH2]OC(=O)c1cccc(F)c1 + [F] | 114.5 |
| C-H | O=C(OCF)c1c[c]cc(F)c1 + [H] | 113.5 |
| C-C | O=[C]OCF + Fc1c[c]ccc1 | 107.3 |
| C-H | O=C(O[CH]F)c1cccc(F)c1 + [H] | 101.4 |
| C-O | O=[C]c1cccc(F)c1 + [O]CF | 95.0 |
| C-O | [O]C(=O)c1cccc(F)c1 + [CH2]F | 94.1 |

**CCN1CCOC(C#N)C1**

| bond | radicals formed | bond dissociation enthalpy (kcal/mol) |
| --- | --- | --- |
| C-C | CCN1C[CH]OCC1 + [C]#N | 115.0 |
| C-H | [CH2]CN1CCOC(C#N)C1 + [H] | 101.1 |
| C-H | CCN1C[CH]OC(C#N)C1 + [H] | 98.2 |
| C-H | CCN1[CH]COC(C#N)C1 + [H] | 93.4 |
| C-H | C[CH]N1CCOC(C#N)C1 + [H] | 93.4 |
| C-H | CCN1[CH]C(C#N)OCC1 + [H] | 92.3 |
| C-H | CCN1CCO[C](C#N)C1 + [H] | 88.7 |
| C-C | [CH3] + [CH2]N1CCOC(C#N)C1 | 82.6 |
| C-N | [CH2]C + N#CC1C[N]CCO1 | 81.7 |

**CC(C)(C)c1cccc(O)n1**

| bond | radicals formed | bond dissociation enthalpy (kcal/mol) |
| --- | --- | --- |
| C-H | CC(C)(C)c1cc[c]c(O)n1 + [H] | 115.1 |
| C-O | CC(C)(C)c1ccc[c]n1 + [OH] | 114.3 |
| C-H | CC(C)(C)c1[c]ccc(O)n1 + [H] | 113.4 |
| C-H | CC(C)(C)c1c[c]cc(O)n1 + [H] | 112.2 |
| C-H | [CH2]C(C)(C)c1cccc(O)n1 + [H] | 102.4 |
| C-C | C[C](C)C + Oc1ccc[c]n1 | 97.3 |
| O-H | CC(C)(C)c1cccc([O])n1 + [H] | 96.3 |
| C-C | [CH3] + C[C](C)c1cccc(O)n1 | 75.8 |

**CC(C)CC=CC(=O)CC(C)C**

| bond | radicals formed | bond dissociation enthalpy (kcal/mol) |
| --- | --- | --- |
| C-H | CC(C)CC=[C]C(=O)CC(C)C + [H] | 109.3 |
| C-H | CC(C)C[C]=CC(=O)CC(C)C + [H] | 107.1 |
| C-H | [CH2]C(C)CC=CC(=O)CC(C)C + [H] | 101.9 |
| C-H | [CH2]C(C)CC(=O)C=CCC(C)C + [H] | 101.8 |
| C-C | [CH2]C(C)C + [CH]=CC(=O)CC(C)C | 101.6 |
| C-H | C[C](C)CC(=O)C=CCC(C)C + [H] | 97.2 |
| C-H | C[C](C)CC=CC(=O)CC(C)C + [H] | 97.2 |
| C-C | [CH]=CCC(C)C + CC(C)C[C]=O | 96.7 |
| C-H | CC(C)[CH]C(=O)C=CCC(C)C + [H] | 91.5 |
| C-C | [CH3] + C[CH]CC=CC(=O)CC(C)C | 88.9 |
| C-C | C[CH]CC(=O)C=CCC(C)C + [CH3] | 88.4 |
| C-C | CC(C)CC=C[C]=O + [CH2]C(C)C | 83.4 |
| C-C | [CH2]C(=O)C=CCC(C)C + C[CH]C | 82.7 |
| C-H | CC(C)[CH]C=CC(=O)CC(C)C + [H] | 82.6 |
| C-C | C[CH]C + [CH2]C=CC(=O)CC(C)C | 71.0 |

**CCCNC(=O)OCBr**

| bond | radicals formed | bond dissociation enthalpy (kcal/mol) |
| --- | --- | --- |
| N-H | CCC[N]C(=O)OCBr + [H] | 107.4 |
| C-N | CCC[NH] + O=[C]OCBr | 102.4 |
| C-H | [CH2]CCNC(=O)OCBr + [H] | 102.0 |
| C-H | C[CH]CNC(=O)OCBr + [H] | 98.2 |
| C-H | CCCNC(=O)O[CH]Br + [H] | 98.0 |
| C-N | [CH2]CC + [NH]C(=O)OCBr | 97.1 |
| C-O | CCCN[C]=O + [O]CBr | 95.1 |
| C-H | CC[CH]NC(=O)OCBr + [H] | 94.4 |
| C-C | [CH3] + [CH2]CNC(=O)OCBr | 91.4 |
| C-O | CCCNC([O])=O + [CH2]Br | 85.8 |
| C-C | [CH2]C + [CH2]NC(=O)OCBr | 82.4 |
| C-Br | [CH2]OC(=O)NCCC + [Br] | 67.2 |